One bond to hydrogen stretched or pressed, calculated positions (Å) and forces (eV/Å, ±0.009). Atoms in the order of the SMILES, hydrogens last

molecule,bond,relaxed length (Å),length (Å),"force on H, away from its neighbour (eV/Å)",energy above the relaxed shape (eV)
COc1ccc(C(F)(F)F)[nH]1,C1–H12,1.083,0.996,3.864,0.155
C=C[C@H](O/C=C\N(C)C)C(=C)C,C1–H13,1.080,0.951,6.681,0.380

COc1ccc(C(F)(F)F)[nH]1

C1: at (1.755, -2.053, -1.479); force (-1.686, 0.593, 3.198)
O2: at (1.105, -0.800, -1.624); force (-0.047, 0.061, 0.050)
C3: at (0.442, -0.404, -0.526); force (-0.013, 0.025, -0.029)
C4: at (0.260, -0.960, 0.720); force (-0.012, -0.008, 0.017)
C5: at (-0.552, -0.045, 1.450); force (0.026, -0.023, -0.008)
C6: at (-0.824, 1.013, 0.627); force (0.001, -0.002, -0.051)
C7: at (-1.616, 2.240, 0.858); force (-0.005, 0.047, 0.001)
F8: at (-2.896, 1.986, 1.157); force (-0.006, -0.010, 0.001)
F9: at (-1.612, 3.014, -0.243); force (-0.002, -0.013, 0.007)
F10: at (-1.139, 2.984, 1.864); force (0.003, -0.003, 0.008)
N11: at (-0.211, 0.784, -0.586); force (0.013, -0.027, 0.033)
H12: at (2.217, -2.229, -2.344); force (1.788, -0.678, -3.358)
H13: at (1.027, -2.840, -1.278); force (-0.016, 0.016, 0.065)
H14: at (2.483, -2.014, -0.669); force (-0.030, 0.001, 0.059)
H15: at (0.652, -1.897, 1.069); force (-0.004, 0.011, -0.004)
H16: at (-0.895, -0.156, 2.463); force (-0.007, 0.003, 0.022)
H17: at (-0.235, 1.391, -1.385); force (-0.001, 0.009, -0.009)

C=C[C@H](O/C=C\N(C)C)C(=C)C

C1: at (0.220, 2.398, 2.159); force (1.236, -4.342, -4.644)
C2: at (0.874, 1.272, 2.433); force (-0.015, -0.021, -0.120)
C3: at (1.206, 0.201, 1.438); force (0.023, -0.018, 0.018)
O4: at (0.755, 0.621, 0.158); force (0.000, -0.003, -0.002)
C5: at (1.150, -0.216, -0.856); force (-0.017, 0.003, -0.018)
C6: at (0.593, -0.259, -2.075); force (0.026, 0.001, 0.030)
N7: at (-0.454, 0.473, -2.629); force (0.004, 0.003, -0.008)
C8: at (-1.130, -0.215, -3.713); force (-0.012, -0.008, -0.009)
C9: at (-1.390, 1.115, -1.727); force (-0.018, 0.047, -0.013)
C10: at (0.582, -1.118, 1.840); force (0.011, 0.012, -0.003)
C11: at (1.346, -2.105, 2.308); force (-0.006, -0.021, 0.006)
C12: at (-0.903, -1.220, 1.694); force (0.007, -0.004, 0.011)
H13: at (0.041, 3.033, 2.844); force (-1.255, 4.459, 4.815)
H14: at (-0.113, 2.621, 1.157); force (0.028, -0.084, -0.060)
H15: at (1.204, 1.061, 3.444); force (-0.006, 0.008, -0.007)
H16: at (2.296, 0.073, 1.409); force (-0.014, -0.001, -0.002)
H17: at (2.013, -0.836, -0.652); force (0.001, -0.002, 0.002)
H18: at (1.079, -0.928, -2.772); force (0.003, -0.003, -0.007)
H19: at (-0.397, -0.622, -4.407); force (0.008, -0.004, 0.002)
H20: at (-1.755, 0.493, -4.253); force (-0.009, 0.005, -0.001)
H21: at (-1.766, -1.036, -3.355); force (0.004, 0.001, -0.001)
H22: at (-1.991, 0.386, -1.166); force (-0.007, -0.013, 0.009)
H23: at (-0.860, 1.740, -1.018); force (-0.005, -0.007, -0.006)
H24: at (-2.065, 1.735, -2.315); force (0.020, -0.019, 0.016)
H25: at (2.420, -1.999, 2.376); force (0.008, 0.001, 0.002)
H26: at (0.916, -3.041, 2.638); force (0.000, 0.006, -0.004)
H27: at (-1.268, -2.164, 2.091); force (-0.005, -0.004, 0.005)
H28: at (-1.401, -0.399, 2.213); force (-0.004, 0.002, 0.002)
H29: at (-1.181, -1.152, 0.642); force (-0.007, 0.004, -0.016)